Conformers of OB(O)c1c(C(F)(F)F)nnc2nncnc12, calculated (isolated molecules, atoms numbered as in the SMILES, hydrogens last, ±0.1 kcal/mol)

| conformer | shape | relative energy (kcal/mol) |
| --- | --- | --- |
| 1 | H18-O1-B2-O3 168°; O1-B2-O3-H19 0°; O1-B2-C4-C5 -161°; C4-C5-C6-F7 159°; hydrogen bond O1-H···N16 1.94 Å | 0.00 |
| 2 | H18-O1-B2-O3 -1°; O1-B2-O3-H19 -180°; O1-B2-C4-C5 -89°; C4-C5-C6-F7 -2° | 0.24 |
| 3 | H18-O1-B2-O3 166°; O1-B2-O3-H19 180°; O1-B2-C4-C5 -155°; C4-C5-C6-F7 45°; hydrogen bond O1-H···N16 1.97 Å | 1.75 |
| 4 | H18-O1-B2-O3 -1°; O1-B2-O3-H19 1°; O1-B2-C4-C5 -91°; C4-C5-C6-F7 -1° | 2.07 |